## Reaction enthalpies from bond strengths, calculated (isolated molecules, 298.15 K, bond dissociation enthalpies in kcal/mol, from a machine-learned potential, ±0.6 kcal/mol)

CC(O)CCC(C)(C)C + water (O) → CC(O)CO + neopentane (CC(C)(C)C)
Broken: C-C in CC(O)CCC(C)(C)C 89.4, O-H in water (O) 118.6
Formed: C-O in CC(O)CO 96.4, C-H in neopentane (CC(C)(C)C) 102.5
ΔH = 208.0 - 198.9 = 9.1 kcal/mol

O=[N+]([O-])C1CCCC([N+](=O)[O-])C1 + water (O) → O=[N+]([O-])C1CCC(O)C([N+](=O)[O-])C1 + hydrogen ([H][H])
Broken: C-H in O=[N+]([O-])C1CCCC([N+](=O)[O-])C1 100.5, O-H in water (O) 118.6
Formed: C-O in O=[N+]([O-])C1CCC(O)C([N+](=O)[O-])C1 97.4, H-H in hydrogen ([H][H]) 104.1
ΔH = 219.1 - 201.5 = 17.6 kcal/mol

Oc1c[nH]c2cc(Cl)ccc12 + chlorine (ClCl) → hydrogen chloride (Cl) + Oc1c[nH]c2cc(Cl)c(Cl)cc12
Broken: H-C in Oc1c[nH]c2cc(Cl)ccc12 114.9, Cl-Cl in chlorine (ClCl) 57.8
Formed: H-Cl in hydrogen chloride (Cl) 103.0, C-Cl in Oc1c[nH]c2cc(Cl)c(Cl)cc12 96.4
ΔH = 172.7 - 199.4 = -26.7 kcal/mol